A distorted molecule: calculated positions (Å) and forces (kcal/mol/Å, ±0.2); atoms in the order of the SMILES, hydrogens last

## N#CNC(=S)Nc1cccs1

Energy above the relaxed shape: 145.9 kcal/mol

N1: at (-3.076, -2.343, -1.032); force (235.9, -53.4, 10.1)
C2: at (-1.755, -2.641, -0.997); force (-366.7, 66.8, -15.5)
N3: at (-0.530, -2.737, -0.945); force (202.9, -55.8, -57.5)
C4: at (0.419, -1.559, -0.851); force (-31.9, -69.6, 66.0)
S5: at (2.205, -2.168, -0.804); force (-93.8, 48.6, -12.0)
N6: at (-0.385, -0.576, -0.247); force (303.8, -5.5, -81.8)
C7: at (0.259, 0.594, 0.165); force (-7.9, -32.7, 13.5)
C8: at (-0.526, 1.459, 0.798); force (80.4, 128.5, -7.8)
C9: at (0.216, 2.857, 1.065); force (92.1, -252.8, -33.0)
C10: at (1.542, 2.425, 1.147); force (5.6, 25.2, -48.1)
S11: at (2.021, 0.756, 0.228); force (-56.3, 69.3, 41.5)
H12: at (-0.019, -3.624, -1.456); force (-35.4, 65.9, 42.4)
H13: at (-1.248, -0.686, -0.086); force (-192.1, -29.2, 28.2)
H14: at (-1.534, 1.496, 0.819); force (-72.6, -13.2, -1.0)
H15: at (-0.288, 3.599, 1.406); force (-59.8, 115.3, 50.4)
H16: at (2.405, 3.087, 1.249); force (-4.1, -7.6, 4.7)